# Geometry, computed (isolated molecules, Å, at the energy minimum)

## COC(C)(O)OC, C4H10O3

Rotational constants (GHz): 3.048, 2.647, 2.051

17
COC(C)(O)OC C4H10O3
O 0.3082 -0.6524 0.9204
H 2.3659 0.8579 0.2537
H 0.3764 0.9720 2.2136
H 0.9772 1.9702 0.1502
O 1.1393 -1.0960 -1.0820
H -1.8563 -1.1928 -0.2682
H -0.6044 -0.4224 2.7000
C 0.5463 -0.0768 -0.3434
C 1.4708 1.1161 -0.3054
H 0.9659 -1.9150 -0.6100
H -1.2127 -1.3642 -1.9190
H 1.7429 1.3729 -1.3252
H -2.4724 -0.1612 -1.5762
C -1.5921 -0.6580 -1.1817
H -1.1970 0.6804 1.4364
O -0.6436 0.3650 -0.9257
C -0.3142 0.2043 1.8624

## CO[C@@](C)(O)P(C)C, C5H13O2P

Rotational constants (GHz): 2.530, 1.279, 1.106

21
CO[C@@](C)(O)P(C)C C5H13O2P
O 0.6465 -1.9087 0.0480
C 2.4212 -0.0251 1.3219
H -3.2593 -0.6365 -0.9979
H 2.7258 0.2000 2.3393
O 1.0019 0.0152 1.3145
H -1.8846 0.0896 -1.8447
H -0.9873 1.8831 1.4521
H 0.3303 -0.2696 -1.9690
H -2.6187 1.7798 0.7822
H 0.8132 1.1844 -1.0735
H 2.7875 -1.0130 1.0436
H 0.2540 -2.3317 0.8191
P -1.4365 -0.3140 0.5535
H -1.8742 -1.6385 -1.4266
C -1.5757 1.5127 0.6156
C 0.8959 0.1004 -1.1184
C 0.3865 -0.5234 0.1626
H 2.8450 0.7231 0.6506
H 1.9394 -0.1699 -1.2737
H -1.2366 1.9877 -0.3053
C -2.1744 -0.6455 -1.0940

## CO[C@@](C)(O)S, C3H8O2S

Rotational constants (GHz): 3.272, 2.658, 2.081

14
CO[C@@](C)(O)S C3H8O2S
C -0.8304 0.7180 1.6697
C 0.1448 -0.1423 -0.3293
H -0.7828 0.3488 -2.1689
H -1.8149 0.7741 2.1215
H 1.4993 1.0376 0.3738
S 1.0493 -1.5280 0.5110
C -0.2963 -0.5160 -1.7213
O -1.0142 0.0969 0.4083
H -0.4308 1.7256 1.5549
O 0.9747 0.9764 -0.4292
H 2.1052 -1.4809 -0.3081
H -0.9962 -1.3440 -1.6731
H -0.1714 0.1316 2.3123
H 0.5639 -0.7979 -2.3218

## CO[C@@](C)(O)[S@](C)=O, C4H10O3S

Rotational constants (GHz): 2.099, 1.578, 1.472

18
CO[C@@](C)(O)[S@](C)=O C4H10O3S
S 1.0492 -0.7047 -0.9980
H -1.8264 -1.0252 -0.2401
H -0.9310 0.3047 -1.8751
C 0.4747 -0.0187 0.6759
O 0.3837 -2.0481 -1.0373
H 1.1820 1.3061 2.1659
C 0.1329 0.3977 -2.0679
C 1.4509 1.0234 1.1504
H 0.4665 1.4164 -1.8766
O -0.7803 0.5793 0.6027
H -2.7685 0.3236 0.4415
C -1.8973 -0.3091 0.5780
H 1.3990 1.9065 0.5167
H 0.3709 0.1117 -3.0891
H 0.2993 -1.9018 0.9117
H 2.4610 0.6229 1.1414
O 0.5127 -1.1377 1.4799
H -1.9793 -0.8470 1.5199